**Bond strengths (computed, gas phase, 298.15 K, machine-learned potential, ±0.5 kcal/mol)**

C1=CC1:

bond: radicals formed; bond dissociation enthalpy (kcal/mol)
C-H: [CH]1C=C1 + hydrogen atom ([H]); 100.1
C-H: [C]1=CC1 + hydrogen atom ([H]); 109.1

SCSCc1ccncc1:

C-S: [S]CS + [CH2]c1ccncc1; 64.4
C-S: sulfanyl radical ([SH]) + [CH2]SCc1ccncc1; 68.8
C-S: [CH2]S + [S]Cc1ccncc1; 70.0
C-H: SCS[CH]c1ccncc1 + hydrogen atom ([H]); 85.4
S-H: [S]CSCc1ccncc1 + hydrogen atom ([H]); 87.1
C-H: S[CH]SCc1ccncc1 + hydrogen atom ([H]); 91.7
C-C: [CH2]SCS + [c]1ccncc1; 97.3
C-H: SCSCc1c[c]ncc1 + hydrogen atom ([H]); 107.3
C-H: SCSCc1[c]cncc1 + hydrogen atom ([H]); 113.7

C=CC=CC(C=O)CO:

C-C: C=CC=C[CH]C=O + [CH2]O; 63.4
C-C: C=CC=C[CH]CO + formyl radical ([CH]=O); 64.5
C-H: C=CC=C[C](C=O)CO + hydrogen atom ([H]); 72.8
C-H: C=CC=CC([C]=O)CO + hydrogen atom ([H]); 89.6
C-C: [CH]=CC=C + O=C[CH]CO; 92.2
C-H: C=CC=CC([CH]O)C=O + hydrogen atom ([H]); 94.1
C-O: [CH2]C(C=O)C=CC=C + hydroxyl radical ([OH]); 95.4
C-H: C=[C]C=CC(C=O)CO + hydrogen atom ([H]); 100.1
C-H: C=C[C]=CC(C=O)CO + hydrogen atom ([H]); 100.9
O-H: C=CC=CC(C=O)C[O] + hydrogen atom ([H]); 106.6
C-H: C=CC=[C]C(C=O)CO + hydrogen atom ([H]); 108.3
C-H: [CH]=CC=CC(C=O)CO + hydrogen atom ([H]); 111.9
C-C: vinyl radical ([CH]=C) + [CH]=CC(C=O)CO; 114.9

CC1CCCO1:

C-C: methyl radical ([CH3]) + [CH]1CCCO1; 86.0
C-H: C[C]1CCCO1 + hydrogen atom ([H]); 92.7
C-H: CC1CC[CH]O1 + hydrogen atom ([H]); 93.3
C-H: CC1C[CH]CO1 + hydrogen atom ([H]); 97.8
C-H: CC1[CH]CCO1 + hydrogen atom ([H]); 98.2
C-H: [CH2]C1CCCO1 + hydrogen atom ([H]); 103.1

C#CCCC(CCO)OC(C)=O:

C-C: C#C[CH2] + [CH2]C(CCO)OC(C)=O; 77.1
C-C: C#CCCC([CH2])OC(C)=O + [CH2]O; 87.4
C-O: C#CCC[CH]CCO + CC([O])=O; 88.5
C-H: C#C[CH]CC(CCO)OC(C)=O + hydrogen atom ([H]); 89.4
C-C: C#CCC[CH]OC(C)=O + [CH2]CO; 89.8
C-C: C#CC[CH2] + CC(=O)O[CH]CCO; 90.0
C-C: C#CCCC(CCO)O[C]=O + methyl radical ([CH3]); 91.6
C-H: C#CCCC(C[CH]O)OC(C)=O + hydrogen atom ([H]); 93.0
C-O: C#CCCC(C[CH2])OC(C)=O + hydroxyl radical ([OH]); 93.9
C-H: C#CC[CH]C(CCO)OC(C)=O + hydrogen atom ([H]); 97.2
C-H: C#CCC[C](CCO)OC(C)=O + hydrogen atom ([H]); 97.3
C-H: C#CCCC(CCO)OC([CH2])=O + hydrogen atom ([H]); 97.4
C-H: C#CCCC([CH]CO)OC(C)=O + hydrogen atom ([H]); 98.8
C-O: C#CCCC([O])CCO + acetyl radical (C[C]=O); 100.4
O-H: C#CCCC(CC[O])OC(C)=O + hydrogen atom ([H]); 105.7
C-C: [C]#C + [CH2]CC(CCO)OC(C)=O; 122.3
C-H: [C]#CCCC(CCO)OC(C)=O + hydrogen atom ([H]); 133.4

CON1CCC(S)C1:

N-O: methoxy radical (C[O]) + SC1CC[N]C1; 52.1
C-O: methyl radical ([CH3]) + [O]N1CCC(S)C1; 53.3
C-S: CON1C[CH]CC1 + sulfanyl radical ([SH]); 72.7
S-H: CON1CCC([S])C1 + hydrogen atom ([H]); 87.1
C-H: CON1CC[C](S)C1 + hydrogen atom ([H]); 92.4
C-H: CON1[CH]C(S)CC1 + hydrogen atom ([H]); 93.3
C-H: CON1[CH]CC(S)C1 + hydrogen atom ([H]); 93.5
C-H: [CH2]ON1CCC(S)C1 + hydrogen atom ([H]); 96.5
C-H: CON1C[CH]C(S)C1 + hydrogen atom ([H]); 97.0